**Computed enthalpies of homolysis (isolated molecules, 298.15 K, from a machine-learned potential, ±2 kJ/mol)**

COC(=O)CC#CCN(C)C

{"bond": "C-N", "radicals_formed": "[CH2]C#CCC(=O)OC + C[N]C", "enthalpy_of_homolysis_kj_per_mol": 284}
{"bond": "C-N", "radicals_formed": "C[N]CC#CCC(=O)OC + methyl radical ([CH3])", "enthalpy_of_homolysis_kj_per_mol": 333}
{"bond": "C-C", "radicals_formed": "CO[C]=O + [CH2]C#CCN(C)C", "enthalpy_of_homolysis_kj_per_mol": 334}
{"bond": "C-H", "radicals_formed": "COC(=O)CC#C[CH]N(C)C + hydrogen atom ([H])", "enthalpy_of_homolysis_kj_per_mol": 341}
{"bond": "C-H", "radicals_formed": "COC(=O)[CH]C#CCN(C)C + hydrogen atom ([H])", "enthalpy_of_homolysis_kj_per_mol": 350}
{"bond": "C-O", "radicals_formed": "methyl radical ([CH3]) + CN(C)CC#CCC([O])=O", "enthalpy_of_homolysis_kj_per_mol": 364}
{"bond": "C-H", "radicals_formed": "[CH2]N(C)CC#CCC(=O)OC + hydrogen atom ([H])", "enthalpy_of_homolysis_kj_per_mol": 391}
{"bond": "C-H", "radicals_formed": "[CH2]OC(=O)CC#CCN(C)C + hydrogen atom ([H])", "enthalpy_of_homolysis_kj_per_mol": 414}
{"bond": "C-O", "radicals_formed": "methoxy radical (C[O]) + CN(C)CC#CC[C]=O", "enthalpy_of_homolysis_kj_per_mol": 416}
{"bond": "C-C", "radicals_formed": "[C]#CCC(=O)OC + [CH2]N(C)C", "enthalpy_of_homolysis_kj_per_mol": 487}
{"bond": "C-C", "radicals_formed": "[CH2]C(=O)OC + [C]#CCN(C)C", "enthalpy_of_homolysis_kj_per_mol": 492}

COC(=O)CC#CCNC(C)=O

{"bond": "C-C", "radicals_formed": "CO[C]=O + [CH2]C#CCNC(C)=O", "enthalpy_of_homolysis_kj_per_mol": 339}
{"bond": "C-H", "radicals_formed": "COC(=O)CC#C[CH]NC(C)=O + hydrogen atom ([H])", "enthalpy_of_homolysis_kj_per_mol": 345}
{"bond": "C-N", "radicals_formed": "[CH2]C#CCC(=O)OC + CC([NH])=O", "enthalpy_of_homolysis_kj_per_mol": 349}
{"bond": "C-H", "radicals_formed": "COC(=O)[CH]C#CCNC(C)=O + hydrogen atom ([H])", "enthalpy_of_homolysis_kj_per_mol": 356}
{"bond": "C-O", "radicals_formed": "methyl radical ([CH3]) + CC(=O)NCC#CCC([O])=O", "enthalpy_of_homolysis_kj_per_mol": 370}
{"bond": "C-C", "radicals_formed": "COC(=O)CC#CCN[C]=O + methyl radical ([CH3])", "enthalpy_of_homolysis_kj_per_mol": 371}
{"bond": "C-N", "radicals_formed": "COC(=O)CC#CC[NH] + acetyl radical (C[C]=O)", "enthalpy_of_homolysis_kj_per_mol": 405}
{"bond": "C-H", "radicals_formed": "[CH2]C(=O)NCC#CCC(=O)OC + hydrogen atom ([H])", "enthalpy_of_homolysis_kj_per_mol": 412}
{"bond": "C-H", "radicals_formed": "[CH2]OC(=O)CC#CCNC(C)=O + hydrogen atom ([H])", "enthalpy_of_homolysis_kj_per_mol": 418}
{"bond": "C-O", "radicals_formed": "methoxy radical (C[O]) + CC(=O)NCC#CC[C]=O", "enthalpy_of_homolysis_kj_per_mol": 421}
{"bond": "N-H", "radicals_formed": "COC(=O)CC#CC[N]C(C)=O + hydrogen atom ([H])", "enthalpy_of_homolysis_kj_per_mol": 459}
{"bond": "C-C", "radicals_formed": "[C]#CCC(=O)OC + [CH2]NC(C)=O", "enthalpy_of_homolysis_kj_per_mol": 493}
{"bond": "C-C", "radicals_formed": "[CH2]C(=O)OC + [C]#CCNC(C)=O", "enthalpy_of_homolysis_kj_per_mol": 502}